Computed reaction thermochemistry (isolated molecules, 298.15 K, machine-learned potential, ±3 kJ/mol)

reaction                                         type                                                 heat of reaction (kJ/mol)  ΔG (kJ/mol)  log10 K
COC(=O)C(O)SC + ClCl → COC(=O)C(O)SCCl + Cl      chlorination of a saturated carbon                   -113                       -108         19.0
COC(=O)C(O)SC + ClCl → CSC(O)C(=O)OCCl + Cl      chlorination of a saturated carbon                   -117                       -113         19.8
COC(=O)C(O)SC → COC(=O)C(=O)SC + [H][H]          loss of hydrogen from the alcohol                    57                         21           -3.6
COC(=O)C(O)SC + C → COC(C)=O + CSCO              exchange of groups with methane                      13                         0            -0.1
COC(=O)C(O)SC + C → COC=O + CSC(C)O              exchange of groups with methane                      26                         17           -3.0
COC(=O)C(O)SC + O → CO + CSC(O)C(=O)O            hydrolysis of the C(=O)-O bond                       23                         18           -3.2
COC(=O)C(O)SC + OO → COC(=O)C(O)S(C)=O + O       oxidation of the sulfur atom with hydrogen peroxide  -212                       -205         36.0
COC(O)C(=O)OCF → COC(=O)C(=O)OCF + [H][H]        loss of hydrogen from the alcohol                    38                         2            -0.4
COC(O)C(=O)OCF + O → COC(O)C(=O)O + OCF          hydrolysis of the C(=O)-O bond                       -2                         -7           1.2
COC(O)C(=O)OCF + C → COC(C)O + O=COCF            exchange of groups with methane                      18                         10           -1.8
COC(O)C(=O)OCF + C → CC(=O)OCF + COCO            exchange of groups with methane                      9                          -2           0.4
COC(O)C(=O)OCF + ClCl → O=C(OCF)C(O)OCCl + Cl    chlorination of a saturated carbon                   -124                       -121         21.2
COC(O)C(=O)OCF + ClCl → COC(O)C(=O)OC(F)Cl + Cl  chlorination of a saturated carbon                   -117                       -114         20.0
COC(O)C(=O)OCN + C → COC(C)O + NCOC=O            exchange of groups with methane                      20                         11           -2.0
COC(O)C(=O)OCN + C → CC(=O)OCN + COCO            exchange of groups with methane                      15                         3            -0.4
COC(O)C(=O)OCN → COC(=O)C(=O)OCN + [H][H]        loss of hydrogen from the alcohol                    37                         1            -0.1
COC(O)C(=O)OCN + ClCl → NCOC(=O)C(O)OCCl + Cl    chlorination of a saturated carbon                   -119                       -117         20.5
COC(O)C(=O)OCN + ClCl → COC(O)(Cl)C(=O)OCN + Cl  chlorination of a saturated carbon                   -125                       -121         21.3
COC(O)C(=O)OCN + O → COC(O)C(=O)O + NCO          hydrolysis of the C(=O)-O bond                       20                         15           -2.6